## Enthalpies of homolysis, calculated (gas phase, 298.15 K, ±0.5 kcal/mol)

### c1[nH]nc2c1CCOC2

bond: radicals formed | enthalpy of homolysis (kcal/mol)
C-H: [CH]1OCCc2c[nH]nc21 + [H] | 86.2
C-H: [CH]1COCc2n[nH]cc21 + [H] | 90.2
C-H: [CH]1Cc2c[nH]nc2CO1 + [H] | 97.1
N-H: C1=C2CCOCC2=N[N]1 + [H] | 106.0
C-H: [c]1[nH]nc2c1CCOC2 + [H] | 119.2

### CS(=O)(=O)C(N)Cc1ccc(C(F)(F)F)cc1

C-S: C[S](=O)=O + N[CH]Cc1ccc(C(F)(F)F)cc1 | 66.6
C-S: [CH3] + NC(Cc1ccc(C(F)(F)F)cc1)[S](=O)=O | 68.1
C-C: CS(=O)(=O)[CH]N + [CH2]c1ccc(C(F)(F)F)cc1 | 69.5
C-H: CS(=O)(=O)[C](N)Cc1ccc(C(F)(F)F)cc1 + [H] | 88.7
C-N: CS(=O)(=O)[CH]Cc1ccc(C(F)(F)F)cc1 + [NH2] | 88.9
C-H: CS(=O)(=O)C(N)[CH]c1ccc(C(F)(F)F)cc1 + [H] | 90.8
N-H: CS(=O)(=O)C([NH])Cc1ccc(C(F)(F)F)cc1 + [H] | 102.3
C-C: [CH2]C(N)S(C)(=O)=O + FC(F)(F)c1cc[c]cc1 | 103.5
C-H: [CH2]S(=O)(=O)C(N)Cc1ccc(C(F)(F)F)cc1 + [H] | 103.7
C-C: CS(=O)(=O)C(N)Cc1cc[c]cc1 + F[C](F)F | 110.4
C-H: CS(=O)(=O)C(N)Cc1[c]cc(C(F)(F)F)cc1 + [H] | 113.1
C-H: CS(=O)(=O)C(N)Cc1c[c]c(C(F)(F)F)cc1 + [H] | 114.2
C-F: CS(=O)(=O)C(N)Cc1ccc([C](F)F)cc1 + [F] | 119.1

### CCC(=O)C=CC[N+](=O)[O-]

C-N: [CH2]C=CC(=O)CC + O=[N+][O-] | 42.1
C-H: CCC(=O)C=C[CH][N+](=O)[O-] + [H] | 83.0
C-C: [CH3] + [CH2]C(=O)C=CC[N+](=O)[O-] | 84.3
C-C: [CH2]C + O=[C]C=CC[N+](=O)[O-] | 85.1
C-H: C[CH]C(=O)C=CC[N+](=O)[O-] + [H] | 90.5
C-C: CC[C]=O + [CH]=CC[N+](=O)[O-] | 96.1
C-C: [CH]=CC(=O)CC + [CH2][N+](=O)[O-] | 99.8
C-H: [CH2]CC(=O)C=CC[N+](=O)[O-] + [H] | 101.7
C-H: CCC(=O)C=[C]C[N+](=O)[O-] + [H] | 109.8
C-H: CCC(=O)[C]=CC[N+](=O)[O-] + [H] | 110.1

### CC(=O)Oc1cccc(N(C)C)n1

C-N: C[N]c1cccc(OC(C)=O)n1 + [CH3] | 74.1
C-O: C[C]=O + CN(C)c1cccc([O])n1 | 76.4
C-H: [CH2]N(C)c1cccc(OC(C)=O)n1 + [H] | 90.7
C-C: [CH3] + CN(C)c1cccc(O[C]=O)n1 | 91.5
C-N: CC(=O)Oc1ccc[c]n1 + C[N]C | 97.6
C-O: CC([O])=O + CN(C)c1ccc[c]n1 | 98.3
C-H: [CH2]C(=O)Oc1cccc(N(C)C)n1 + [H] | 98.6
C-H: CC(=O)Oc1c[c]cc(N(C)C)n1 + [H] | 112.3
C-H: CC(=O)Oc1cc[c]c(N(C)C)n1 + [H] | 112.4
C-H: CC(=O)Oc1[c]ccc(N(C)C)n1 + [H] | 115.9